Reaction enthalpies from bond strengths, calculated (isolated molecules, 298.15 K, bond dissociation enthalpies in kJ/mol, ±2 kJ/mol):

ClCCc1ccco1 + C → CCCl + Cc1ccco1
Broken: C-C in ClCCc1ccco1 307.0, C-H in C 438.0
Formed: C-C in CCCl 373.0, C-H in Cc1ccco1 364.0
ΔH = 745.0 - 737.0 = 8.0 kJ/mol

C#CC1CCCCC1=O + OO → O + C#CC1CC(O)CCC1=O
Broken: H-C in C#CC1CCCCC1=O 417.6, O-O in OO 209.5
Formed: H-O in O 496.4, C-O in C#CC1CC(O)CCC1=O 399.8
ΔH = 627.1 - 896.2 = -269.1 kJ/mol